Heats of reaction, calculated (isolated molecules, 298.15 K, machine-learned potential, ±0.8 kcal/mol)

reaction	type	reaction enthalpy (kcal/mol)	ΔG (kcal/mol)
CSN1CCOC(S)C1 + ClCl (chlorine) -> CSN1CC(S)OC(Cl)C1 + Cl (hydrogen chloride)	chlorination of a saturated carbon	-31.0	-30.8
CSN1CCOC(S)C1 + ClCl (chlorine) -> CSN1CC(S)OCC1Cl + Cl (hydrogen chloride)	chlorination of a saturated carbon	-31.3	-31.3
NC(=O)c1cc[nH]c1Cl + O[N+](=O)[O-] (nitric acid) -> NC(=O)c1c([N+](=O)[O-])c[nH]c1Cl + O (water)	nitration of the aromatic ring with nitric acid	-25.4	-23.0
NC(=O)c1cc[nH]c1Cl + O (water) -> N (ammonia) + O=C(O)c1cc[nH]c1Cl	hydrolysis of the C(=O)-N bond	1.1	1.8
NC(=O)c1cc[nH]c1Cl + ClCl (chlorine) -> NC(=O)c1cc(Cl)[nH]c1Cl + Cl (hydrogen chloride)	chlorination of the aromatic ring	-26.0	-25.8
CC(=O)OC1CCCC(C=O)N1 + NO (hydroxylamine) -> CC(=O)OC1CCCC(C=NO)N1 + O (water)	oxime formation	-9.5	-8.1
CC(=O)OC1CCCC(C=O)N1 + ClCl (chlorine) -> CC(=O)OC1CCC(Cl)C(C=O)N1 + Cl (hydrogen chloride)	chlorination of a saturated carbon	-28.3	-27.5
CC(=O)OC1CCCC(C=O)N1 + CN (methylamine) -> CN=CC1CCCC(OC(C)=O)N1 + O (water)	imine formation with methylamine	-2.6	-1.1
CC(=O)OC1CCCC(C=O)N1 + OO (hydrogen peroxide) -> CC(=O)OC1CCCC(C(=O)O)N1 + O (water)	oxidation of the C(=O)-H group with hydrogen peroxide	-87.5	-85.5
C#CCCN(C)C(=O)C[N+](=O)[O-] + ClCl (chlorine) -> C#CCCN(C)C(=O)C(Cl)[N+](=O)[O-] + Cl (hydrogen chloride)	chlorination of a saturated carbon	-21.2	-21.2
C#CCCN(C)C(=O)C[N+](=O)[O-] + ClCl (chlorine) -> C#CCC(Cl)N(C)C(=O)C[N+](=O)[O-] + Cl (hydrogen chloride)	chlorination of a saturated carbon	-29.0	-28.4
C#CCCN(C)C(=O)C[N+](=O)[O-] + O (water) -> C#CCCNC + O=C(O)C[N+](=O)[O-]	hydrolysis of the C(=O)-N bond	8.0	5.5
C#CCCN(C)C(=O)C[N+](=O)[O-] + C (methane) -> C#CC (propyne) + CCN(C)C(=O)C[N+](=O)[O-]	exchange of groups with methane	2.0	0.2
COc1cccnc1P(=O)(OC)OC + ClCl (chlorine) -> COP(=O)(OC)c1ncccc1OCCl + Cl (hydrogen chloride)	chlorination of a saturated carbon	-29.9	-29.2
COc1cccnc1P(=O)(OC)OC + O (water) -> CO (methanol) + COc1cccnc1P(=O)(O)OC	hydrolysis of the phosphate	-0.1	-0.7
COc1cccnc1P(=O)(OC)OC + O[N+](=O)[O-] (nitric acid) -> COc1c([N+](=O)[O-])ccnc1P(=O)(OC)OC + O (water)	nitration of the aromatic ring with nitric acid	-22.4	-20.9
COc1cccnc1P(=O)(OC)OC + ClCl (chlorine) -> COc1cc(Cl)cnc1P(=O)(OC)OC + Cl (hydrogen chloride)	chlorination of the aromatic ring	-28.6	-28.1
CC(C)c1nc(CC(B(O)O)C2(CN)CN2)cs1 + ClCl (chlorine) -> CC(C)c1nc(CC(Cl)(B(O)O)C2(CN)CN2)cs1 + Cl (hydrogen chloride)	chlorination of a saturated carbon	-30.6	-29.5
CC(C)c1nc(CC(B(O)O)C2(CN)CN2)cs1 + ClCl (chlorine) -> CC(C)c1nc(CC(B(O)O)C2(CN)CN2)c(Cl)s1 + Cl (hydrogen chloride)	chlorination of the aromatic ring	-22.7	-22.1
CC(C)c1nc(CC(B(O)O)C2(CN)CN2)cs1 + O[N+](=O)[O-] (nitric acid) -> CC(C)c1nc(CC(B(O)O)C2(CN)CN2)c([N+](=O)[O-])s1 + O (water)	nitration of the aromatic ring with nitric acid	-24.8	-22.8
CC(C)c1nc(CC(B(O)O)C2(CN)CN2)cs1 + C (methane) -> CC(C)c1nc(CCB(O)O)cs1 + CC1(CN)CN1	exchange of groups with methane	6.2	2.5
C#CCC=COC(C)=O + Br (hydrogen bromide) -> C#CCCC(Br)OC(C)=O	addition of hydrogen bromide to the C=C bond	-18.2	-7.0
C#CCC=COC(C)=O + Br (hydrogen bromide) -> C#CCC(Br)COC(C)=O	addition of hydrogen bromide to the C=C bond	-17.2	-6.0
C#CCC=COC(C)=O + O (water) -> C#CCC=CO + CC(=O)O (acetic acid)	hydrolysis of the C(=O)-O bond	0.6	-0.5
C#CCC=COC(C)=O + O (water) -> C#CCCC(O)OC(C)=O	addition of water to the C=C bond	-19.8	-8.0
O=C(NC1CC1)c1cc(S)nnc1CCCc1cccnn1 + ClCl (chlorine) -> O=C(NC1(Cl)CC1)c1cc(S)nnc1CCCc1cccnn1 + Cl (hydrogen chloride)	chlorination of a saturated carbon	-29.9	-28.6
O=C(NC1CC1)c1cc(S)nnc1CCCc1cccnn1 + O (water) -> NC1CC1 (aminocyclopropane) + O=C(O)c1cc(S)nnc1CCCc1cccnn1	hydrolysis of the C(=O)-N bond	4.5	3.4
O=C(NC1CC1)c1cc(S)nnc1CCCc1cccnn1 + [H][H] (hydrogen) -> CC(C)NC(=O)c1cc(S)nnc1CCCc1cccnn1	opening of the three-membered ring with hydrogen	-45.7	-37.7
O=C(NC1CC1)c1cc(S)nnc1CCCc1cccnn1 + ClCl (chlorine) -> O=C(NC1CC1)c1c(CCCc2cccnn2)nnc(S)c1Cl + Cl (hydrogen chloride)	chlorination of the aromatic ring	-33.4	-32.5